## Vibrations, computed (isolated molecules, harmonic)

### C=C/C=C(/CF)C(=O)O, C6H7FO2

Frequencies (harmonic, cm-1): 41, 111, 120, 161, 219, 220, 338, 351, 381, 426, 582, 605, 653, 666, 788, 807, 940, 957, 986, 1038, 1057, 1072, 1147, 1164, 1233, 1280, 1316, 1320, 1382, 1431, 1464, 1508, 1641, 1693, 1797, 3065, 3113, 3147, 3174, 3228, 3249, 3775
Zero-point energy: 76.7 kcal/mol
Entropy at 298.15 K (vibrations below 60 cm^-1 counted as 60): 395.4 J/(mol K)
Rotational constants (GHz): 1.803, 1.348, 0.775

### NCc1ccc(-c2ccc(N)cc2)cc1, C13H14N2

Frequencies (harmonic, cm-1): 35, 46, 70, 83, 131, 194, 235, 256, 279, 302, 337, 377, 413, 420, 423, 456, 517, 542, 581, 631, 644, 655, 680, 735, 759, 804, 829, 834, 846, 854, 863, 884, 926, 955, 970, 973, 986, 1021, 1037, 1050, 1093, 1096, 1117, 1146, 1155, 1198, 1205, 1239, 1292, 1307, 1319, 1325, 1344, 1358, 1371, 1392, 1436, 1471, 1498, 1539, 1571, 1609, 1631, 1657, 1661, 1666, 1674, 3052, 3099, 3162, 3163, 3170, 3170, 3185, 3187, 3190, 3192, 3489, 3565, 3572, 3668
Zero-point energy: 152.8 kcal/mol
Entropy at 298.15 K (vibrations below 60 cm^-1 counted as 60): 479.3 J/(mol K)
Rotational constants (GHz): 2.454, 0.236, 0.223

### NC[C@@H]1CCC[C@@H](F)N1, C6H13FN2

Frequencies (harmonic, cm-1): 96, 120, 156, 160, 213, 262, 359, 396, 436, 478, 529, 538, 714, 782, 824, 846, 857, 882, 894, 955, 966, 996, 1073, 1076, 1084, 1131, 1150, 1170, 1206, 1232, 1251, 1294, 1318, 1354, 1360, 1378, 1384, 1396, 1400, 1417, 1448, 1478, 1487, 1495, 1504, 1519, 1665, 2990, 3009, 3025, 3048, 3053, 3078, 3088, 3094, 3097, 3111, 3525, 3529, 3608
Zero-point energy: 124.3 kcal/mol
Entropy at 298.15 K (vibrations below 60 cm^-1 counted as 60): 386.2 J/(mol K)
Rotational constants (GHz): 2.608, 1.197, 0.942